Computed effects of one substituent (gas phase, 298.15 K, ±2 kJ/mol):

Bond dissociation enthalpy:

| substituent | molecule | product | bond dissociation enthalpy (kJ/mol) |
| --- | --- | --- | --- |
| vinyl | C=CCSCC(=O)O | C=C[CH]SCC(=O)O + [H] | 357 |
| phenyl | O=C(O)CSCc1ccccc1 | O=C(O)CS[CH]c1ccccc1 + [H] | 360 |
| methoxycarbonyl | COC(=O)CSCC(=O)O | COC(=O)[CH]SCC(=O)O + [H] | 361 |
| cyano | N#CCSCC(=O)O | N#C[CH]SCC(=O)O + [H] | 362 |
| hydroxy | O=C(O)CSCO | O=C(O)CS[CH]O + [H] | 374 |
| silyl | O=C(O)CSC[SiH3] | O=C(O)CS[CH][SiH3] + [H] | 374 |
| methoxy | COCSCC(=O)O | CO[CH]SCC(=O)O + [H] | 388 |
| methyl | CCSCC(=O)O | C[CH]SCC(=O)O + [H] | 393 |
| cyclopropyl | O=C(O)CSCC1CC1 | O=C(O)CS[CH]C1CC1 + [H] | 394 |
| hydroxymethyl | O=C(O)CSCCO | O=C(O)CS[CH]CO + [H] | 396 |
| H | CSCC(=O)O | [CH2]SCC(=O)O + [H] | 397 |
| bromo | O=C(O)CSCBr | O=C(O)CS[CH]Br + [H] | 398 |

Deprotonation enthalpy:

| substituent | molecule | product | deprotonation enthalpy (kJ/mol) |
| --- | --- | --- | --- |
| nitro | NCCOC(=O)NC[N+](=O)[O-] | NCCOC(=O)N[CH-][N+](=O)[O-] | 1448 |
| formyl | NCCOC(=O)NCC=O | NCCOC(=O)N[CH-]C=O | 1466 |
| acetyl | CC(=O)CNC(=O)OCCN | CC(=O)[CH-]NC(=O)OCCN | 1476 |
| carboxy | NCCOC(=O)NCC(=O)O | NCCOC(=O)N[CH-]C(=O)O | 1484 |
| methoxycarbonyl | COC(=O)CNC(=O)OCCN | COC(=O)[CH-]NC(=O)OCCN | 1494 |
| cyano | N#CCNC(=O)OCCN | N#C[CH-]NC(=O)OCCN | 1499 |
| methylsulfonyl | CS(=O)(=O)CNC(=O)OCCN | CS(=O)(=O)[CH-]NC(=O)OCCN | 1499 |
| carbamoyl | NCCOC(=O)NCC(N)=O | NCCOC(=O)N[CH-]C(N)=O | 1508 |

Loss of hydrogen from the alcohol:

| substituent | molecule | product | reaction enthalpy (kJ/mol) |
| --- | --- | --- | --- |
| trimethylsilyl | C[Si](C)(C)CC(O)c1ccc(N)cc1 | C[Si](C)(C)CC(=O)c1ccc(N)cc1 + [H][H] | 36 |
| H | CC(O)c1ccc(N)cc1 | CC(=O)c1ccc(N)cc1 + [H][H] | 44 |
| methyl | CCC(O)c1ccc(N)cc1 | CCC(=O)c1ccc(N)cc1 + [H][H] | 45 |
| allyl | C=CCCC(O)c1ccc(N)cc1 | C=CCCC(=O)c1ccc(N)cc1 + [H][H] | 47 |
| 2-thienyl | Nc1ccc(C(O)Cc2cccs2)cc1 | Nc1ccc(C(=O)Cc2cccs2)cc1 + [H][H] | 53 |
| formyl | Nc1ccc(C(O)CC=O)cc1 | Nc1ccc(C(=O)CC=O)cc1 + [H][H] | 55 |
| trifluoromethoxy | Nc1ccc(C(O)COC(F)(F)F)cc1 | Nc1ccc(C(=O)COC(F)(F)F)cc1 + [H][H] | 66 |